**Bond dissociation enthalpy by substituent, calculated (isolated molecules, 298.15 K, from a machine-learned potential, ±2 kJ/mol)**

{"substituent": "acetyl", "molecule": "CC(=O)c1cccc(CCl)c1", "product": "CC(=O)c1cc[c]c(CCl)c1 + [H]", "bond_dissociation_enthalpy_kj_per_mol": 474}
{"substituent": "carbamoyl", "molecule": "NC(=O)c1cccc(CCl)c1", "product": "NC(=O)c1cc[c]c(CCl)c1 + [H]", "bond_dissociation_enthalpy_kj_per_mol": 474}
{"substituent": "methylsulfonyl", "molecule": "CS(=O)(=O)c1cccc(CCl)c1", "product": "CS(=O)(=O)c1cc[c]c(CCl)c1 + [H]", "bond_dissociation_enthalpy_kj_per_mol": 475}
{"substituent": "4-(trifluoromethyl)phenyl", "molecule": "FC(F)(F)c1ccc(-c2cccc(CCl)c2)cc1", "product": "FC(F)(F)c1ccc(-c2cc[c]c(CCl)c2)cc1 + [H]", "bond_dissociation_enthalpy_kj_per_mol": 475}
{"substituent": "trifluoromethoxy", "molecule": "FC(F)(F)Oc1cccc(CCl)c1", "product": "FC(F)(F)Oc1cc[c]c(CCl)c1 + [H]", "bond_dissociation_enthalpy_kj_per_mol": 478}

{"substituent": "ethyl", "molecule": "CCc1cccc(NCC(C)C)c1", "product": "CCc1cccc([N]CC(C)C)c1 + [H]", "bond_dissociation_enthalpy_kj_per_mol": 366}
{"substituent": "aminomethyl", "molecule": "CC(C)CNc1cccc(CN)c1", "product": "CC(C)C[N]c1cccc(CN)c1 + [H]", "bond_dissociation_enthalpy_kj_per_mol": 367}
{"substituent": "hydroxymethyl", "molecule": "CC(C)CNc1cccc(CO)c1", "product": "CC(C)C[N]c1cccc(CO)c1 + [H]", "bond_dissociation_enthalpy_kj_per_mol": 370}
{"substituent": "fluoro", "molecule": "CC(C)CNc1cccc(F)c1", "product": "CC(C)C[N]c1cccc(F)c1 + [H]", "bond_dissociation_enthalpy_kj_per_mol": 371}
{"substituent": "nitro", "molecule": "CC(C)CNc1cccc([N+](=O)[O-])c1", "product": "CC(C)C[N]c1cccc([N+](=O)[O-])c1 + [H]", "bond_dissociation_enthalpy_kj_per_mol": 376}

{"substituent": "4-aminophenyl", "molecule": "C=CC(C=O)OC(=O)Cc1ccc(N)cc1", "product": "C=[C]C(C=O)OC(=O)Cc1ccc(N)cc1 + [H]", "bond_dissociation_enthalpy_kj_per_mol": 461}
{"substituent": "propynyl", "molecule": "C=CC(C=O)OC(=O)CC#CC", "product": "C=[C]C(C=O)OC(=O)CC#CC + [H]", "bond_dissociation_enthalpy_kj_per_mol": 462}
{"substituent": "hydroxymethyl", "molecule": "C=CC(C=O)OC(=O)CCO", "product": "C=[C]C(C=O)OC(=O)CCO + [H]", "bond_dissociation_enthalpy_kj_per_mol": 462}
{"substituent": "2-hydroxyethyl", "molecule": "C=CC(C=O)OC(=O)CCCO", "product": "C=[C]C(C=O)OC(=O)CCCO + [H]", "bond_dissociation_enthalpy_kj_per_mol": 463}
{"substituent": "propargyl", "molecule": "C#CCCC(=O)OC(C=C)C=O", "product": "C#CCCC(=O)OC([C]=C)C=O + [H]", "bond_dissociation_enthalpy_kj_per_mol": 464}